## Geometry and vibrations, calculated (gas phase, Å, at the energy minimum)

### O=C([C@@H]1CC[C@](O)(C(=O)O)C1)[C@@H]1CNCS1, C10H15NO4S

Vibrational wavenumbers, cm⁻¹: 30, 39, 49, 99, 110, 136, 181, 195, 235, 260, 280, 303, 329, 351, 397, 430, 450, 493, 506, 528, 569, 595, 656, 676, 693, 729, 740, 773, 812, 831, 846, 848, 879, 906, 923, 942, 961, 975, 983, 1010, 1038, 1067, 1077, 1096, 1119, 1140, 1154, 1164, 1177, 1206, 1230, 1251, 1268, 1274, 1297, 1318, 1332, 1338, 1344, 1346, 1371, 1401, 1406, 1457, 1482, 1484, 1490, 1502, 1503, 1506, 1734, 1811, 3054, 3061, 3069, 3076, 3082, 3086, 3089, 3117, 3135, 3136, 3138, 3159, 3488, 3519, 3694
Zero-point energy: 6.945 eV
Entropy at 298.15 K (vibrations below 60 cm^-1 counted as 60): 508.2 J/(mol K)
Rotational constants (GHz): 1.111, 0.263, 0.249

31
O=C([C@@H]1CC[C@](O)(C(=O)O)C1)[C@@H]1CNCS1
O -0.2547 -1.3031 -0.3012
C 0.3397 -0.2925 -0.6371
C -0.3577 1.0346 -0.7997
C -0.1186 1.8895 0.4658
C -1.1063 1.2838 1.4562
C -2.3863 1.0710 0.6160
O -3.2076 2.2140 0.6793
C -3.1959 -0.1162 1.1356
O -4.2592 0.0566 1.6780
O -2.6753 -1.3285 0.9927
C -1.8817 0.8986 -0.8406
C 1.8404 -0.3310 -0.8508
C 2.2951 -1.6398 -1.5607
N 3.5035 -2.1592 -0.9476
C 3.3256 -2.0383 0.4697
S 2.6621 -0.3381 0.7797
H 0.0467 1.5213 -1.6885
H 0.9117 1.8766 0.8179
H -0.3937 2.9200 0.2407
H -0.7193 0.3332 1.8289
H -1.3252 1.9241 2.3064
H -3.9748 1.9466 1.2064
H -1.8306 -1.3029 0.5000
H -2.3119 1.7176 -1.4119
H -2.2017 -0.0373 -1.2952
H 2.1679 0.5587 -1.3857
H 2.4541 -1.4707 -2.6231
H 1.5017 -2.3741 -1.4318
H 4.2996 -1.6013 -1.2313
H 4.2578 -2.1490 1.0149
H 2.5946 -2.7640 0.8171

### O=C([C@@H]1CC[C@](O)(C(=O)O)C1)[C@H]1CNCS1, C10H15NO4S

Vibrational wavenumbers, cm⁻¹: 26, 37, 48, 101, 106, 138, 153, 184, 224, 274, 282, 307, 321, 349, 394, 429, 452, 492, 505, 527, 578, 593, 616, 677, 687, 742, 760, 770, 801, 841, 848, 856, 875, 904, 918, 953, 961, 977, 992, 1013, 1037, 1067, 1080, 1096, 1122, 1148, 1154, 1167, 1182, 1208, 1211, 1252, 1270, 1272, 1297, 1320, 1328, 1339, 1345, 1350, 1369, 1406, 1416, 1459, 1483, 1485, 1488, 1501, 1503, 1509, 1733, 1813, 3055, 3064, 3078, 3079, 3082, 3085, 3088, 3107, 3135, 3137, 3138, 3158, 3476, 3518, 3694
Zero-point energy: 6.944 eV
Entropy at 298.15 K (vibrations below 60 cm^-1 counted as 60): 510.4 J/(mol K)
Rotational constants (GHz): 1.152, 0.247, 0.234

31
O=C([C@@H]1CC[C@](O)(C(=O)O)C1)[C@H]1CNCS1
O 1.2462 0.1501 -0.0008
C 0.1786 0.0042 0.5718
C -1.1358 0.3338 -0.0866
C -1.6370 -0.9367 -0.8108
C -0.8344 -0.9309 -2.1075
C -0.8276 0.5534 -2.5369
O -1.9248 0.8228 -3.3778
C 0.4485 0.8971 -3.3029
O 0.4072 1.1691 -4.4769
O 1.5939 0.8602 -2.6335
C -0.9949 1.3544 -1.2193
C 0.1107 -0.5395 1.9827
C 1.3866 -1.2978 2.4287
N 1.8092 -0.8605 3.7502
C 1.6416 0.5630 3.7824
S -0.0313 0.9209 3.0770
H -1.8372 0.6574 0.6819
H -2.6988 -0.8159 -1.0243
H -1.5108 -1.8493 -0.2273
H -1.2721 -1.5387 -2.8950
H 0.1807 -1.2842 -1.9217
H -1.5416 0.9886 -4.2517
H 1.4513 0.6404 -1.6902
H -0.1814 2.0552 -1.0400
H -1.9150 1.9243 -1.3220
H -0.7952 -1.1316 2.1051
H 1.2230 -2.3728 2.4251
H 2.1745 -1.0617 1.7158
H 1.2136 -1.2786 4.4544
H 1.6795 0.9625 4.7913
H 2.3929 1.0411 3.1590

### CC(=O)c1ccc2c(c1)NCC[C@@H]2NCc1cscn1, C15H17N3OS

Vibrational wavenumbers, cm⁻¹: 17, 32, 39, 49, 58, 79, 131, 168, 174, 183, 203, 212, 277, 299, 328, 332, 361, 412, 436, 462, 487, 494, 512, 520, 539, 564, 590, 624, 650, 666, 666, 723, 735, 742, 748, 794, 813, 830, 841, 860, 885, 892, 901, 908, 917, 948, 969, 983, 992, 1018, 1046, 1083, 1097, 1104, 1128, 1135, 1158, 1162, 1212, 1214, 1247, 1250, 1265, 1277, 1297, 1310, 1348, 1357, 1361, 1366, 1375, 1381, 1388, 1399, 1438, 1454, 1477, 1478, 1484, 1487, 1506, 1509, 1533, 1549, 1555, 1624, 1661, 1742, 2966, 3008, 3046, 3047, 3052, 3096, 3098, 3100, 3119, 3161, 3166, 3182, 3210, 3229, 3253, 3522, 3608
Zero-point energy: 8.207 eV
Entropy at 298.15 K (vibrations below 60 cm^-1 counted as 60): 572.8 J/(mol K)
Rotational constants (GHz): 0.524, 0.166, 0.133

37
CC(=O)c1ccc2c(c1)NCC[C@@H]2NCc1cscn1
C 1.6308 2.4409 4.4368
C 0.2577 1.9147 4.1004
O -0.6450 1.9717 4.9121
C 0.0347 1.3262 2.7451
C 1.0651 1.2092 1.8074
C 0.7897 0.6501 0.5686
C -0.4875 0.2027 0.2367
C -1.5228 0.3247 1.1778
C -1.2439 0.8879 2.4256
N -2.8177 -0.0565 0.8595
C -2.9974 -0.9764 -0.2506
C -2.2223 -0.4451 -1.4417
C -0.7310 -0.4156 -1.1173
N -0.1927 -1.7828 -1.1303
C 0.2172 -2.2338 -2.4545
C 1.3255 -1.4153 -3.0578
C 1.3299 -0.8134 -4.2820
S 2.8056 0.0178 -4.5299
C 3.3190 -0.4859 -2.9704
N 2.4678 -1.2181 -2.3133
H 1.9109 3.2371 3.7471
H 2.3767 1.6516 4.3475
H 1.6197 2.8219 5.4526
H 2.0650 1.5468 2.0353
H 1.5795 0.5455 -0.1667
H -2.0258 0.9945 3.1668
H -3.3956 -0.2359 1.6633
H -4.0609 -1.0354 -0.4756
H -2.6320 -1.9814 -0.0133
H -2.5676 0.5634 -1.6771
H -2.3993 -1.0754 -2.3137
H -0.2168 0.2079 -1.8617
H 0.6155 -1.8215 -0.5214
H -0.6430 -2.2284 -3.1248
H 0.5490 -3.2687 -2.3642
H 0.5539 -0.8193 -5.0283
H 4.2881 -0.2056 -2.5880